# Calculated geometry and vibrations (gas phase, Å, at the energy minimum)

## CC(C)[C@]1(S)C[C@H](C[C@@H]2CCCNC2)N[C@H](P(C)C)S1, C15H31N2PS2

51
CC(C)[C@]1(S)C[C@H](C[C@@H]2CCCNC2)N[C@H](P(C)C)S1 C15H31N2PS2
N 0.31 0.44 0.82
H 1.69 1.65 -0.24
H -3.65 1.73 -2.13
C 1.40 -5.08 -0.02
H 2.43 -0.18 2.56
H 0.47 -2.23 1.30
C 0.87 2.03 3.45
C -2.27 3.23 -1.34
H 0.33 1.08 3.39
H 1.85 -1.72 -0.72
H 0.52 3.53 -2.50
S -0.14 3.03 0.31
H -2.83 5.29 -1.64
H -2.20 0.93 -0.05
H -4.05 3.39 -2.54
H 3.76 0.85 3.10
H 3.60 0.47 1.39
H 3.01 -3.94 -0.90
C -1.93 4.68 -1.66
H 0.57 -4.79 1.81
H -1.71 -1.35 0.58
C -3.22 2.69 -2.40
H 1.42 2.10 4.39
P 2.06 2.23 2.07
H 2.65 -3.53 0.78
H -1.07 -4.12 -0.50
S 0.05 2.28 -2.61
H -1.50 4.76 -2.65
H -1.90 0.47 -1.73
C -1.44 0.89 -0.83
C 1.28 -2.66 -0.64
H 0.14 2.85 3.42
H -1.22 5.11 -0.94
N 0.24 -4.95 0.87
H 1.02 -5.40 -0.99
H 2.03 -5.88 0.36
H 0.97 -0.26 1.14
C -0.91 -1.44 -0.16
H -2.79 3.21 -0.37
H 0.40 -0.11 -1.22
C -1.03 2.34 -1.13
C -0.62 -3.85 0.46
H -1.37 -1.78 -1.09
C 3.04 0.69 2.30
C 0.09 -2.50 0.30
C 1.01 1.69 0.63
C 2.19 -3.79 -0.18
H 0.90 -2.88 -1.64
H -2.71 2.59 -3.36
H -1.43 -3.76 1.18
C -0.33 -0.05 -0.40

Vibrational wavenumbers, cm⁻¹: 26, 35, 46, 54, 61, 80, 107, 121, 134, 140, 166, 175, 186, 195, 208, 214, 231, 235, 244, 252, 260, 278, 288, 307, 312, 331, 337, 368, 399, 422, 433, 456, 463, 474, 492, 525, 554, 586, 618, 682, 709, 724, 742, 747, 771, 801, 830, 832, 854, 866, 870, 882, 889, 893, 910, 936, 942, 955, 969, 972, 976, 980, 996, 1036, 1056, 1065, 1090, 1115, 1119, 1134, 1139, 1152, 1162, 1171, 1172, 1186, 1202, 1211, 1232, 1256, 1268, 1293, 1307, 1313, 1314, 1328, 1332, 1339, 1350, 1350, 1355, 1370, 1382, 1383, 1393, 1400, 1403, 1407, 1415, 1421, 1461, 1464, 1464, 1470, 1477, 1480, 1482, 1488, 1489, 1497, 1499, 1501, 1502, 1504, 1515, 1522, 2709, 2948, 2965, 2980, 3005, 3007, 3013, 3014, 3017, 3019, 3024, 3026, 3036, 3038, 3041, 3057, 3060, 3072, 3076, 3081, 3090, 3104, 3111, 3115, 3122, 3122, 3125, 3126, 3136, 3508, 3515
Zero-point energy: 282.0 kcal/mol
Entropy at 298.15 K (vibrations below 60 cm^-1 counted as 60): 676.3 J/(mol K)
Rotational constants (GHz): 0.342, 0.161, 0.126

## CN(C)[C@H]1C[C@H](C#N)CO1, C7H12N2O

22
CN(C)[C@H]1C[C@H](C#N)CO1 C7H12N2O
H 1.71 -0.29 -1.60
C 0.15 -1.10 2.47
C 0.21 1.34 -2.98
H -1.60 -1.29 -0.37
H -1.16 0.70 -1.56
C 0.70 -0.35 -1.19
H -0.39 2.71 -0.42
H 1.22 -1.17 2.70
H 1.31 2.30 -0.78
C -0.09 0.89 -1.63
N 0.47 1.71 -4.05
C 0.76 -0.23 0.34
C 0.32 1.89 -0.55
H 0.26 -1.28 -1.51
H -0.23 -0.17 2.89
O 0.34 1.13 0.64
H -1.93 -0.20 1.00
H 1.78 -0.34 0.70
C -1.45 -1.14 0.70
H -0.35 -1.94 2.95
N -0.04 -1.19 1.03
H -1.96 -1.96 1.22

Vibrational wavenumbers, cm⁻¹: 52, 111, 122, 154, 223, 246, 259, 282, 315, 380, 437, 510, 528, 549, 580, 728, 802, 881, 917, 940, 997, 1048, 1071, 1076, 1095, 1100, 1120, 1128, 1190, 1198, 1249, 1269, 1294, 1306, 1326, 1349, 1356, 1406, 1431, 1441, 1478, 1492, 1499, 1508, 1517, 1528, 1532, 2294, 2994, 2999, 3012, 3057, 3080, 3086, 3089, 3090, 3121, 3125, 3127, 3150
Zero-point energy: 119.0 kcal/mol
Entropy at 298.15 K (vibrations below 60 cm^-1 counted as 60): 409.6 J/(mol K)
Rotational constants (GHz): 3.406, 0.754, 0.705

## CN(C)[C@H]1C[C@@H](C#N)CO1, C7H12N2O

22
CN(C)[C@H]1C[C@@H](C#N)CO1 C7H12N2O
H -1.50 -0.04 -1.24
H -2.22 1.67 0.96
C 0.70 -1.95 -0.49
C -1.78 2.06 0.04
H 0.06 -2.69 -0.98
H -2.48 1.88 -0.78
H 0.85 -1.12 1.51
H -0.28 -2.49 1.41
H 1.48 0.00 -0.98
H -1.64 3.13 0.14
C 0.10 -1.62 0.88
N -0.50 1.44 -0.27
C 0.45 1.71 0.80
H 0.56 2.79 0.89
N 3.13 -2.89 -0.34
C 0.60 -0.60 -1.19
O -0.99 -0.77 0.58
H 1.43 1.30 0.57
C 2.05 -2.48 -0.41
C -0.65 0.04 -0.57
H 0.50 -0.69 -2.27
H 0.12 1.32 1.76

Vibrational wavenumbers, cm⁻¹: 43, 95, 148, 164, 214, 238, 267, 283, 331, 376, 444, 515, 530, 552, 585, 696, 811, 878, 914, 934, 1002, 1054, 1070, 1074, 1094, 1105, 1121, 1125, 1192, 1194, 1246, 1266, 1292, 1308, 1326, 1342, 1364, 1404, 1432, 1443, 1479, 1490, 1498, 1508, 1517, 1531, 1532, 2293, 2990, 2992, 3015, 3079, 3082, 3087, 3092, 3100, 3124, 3128, 3133, 3152
Zero-point energy: 119.1 kcal/mol
Entropy at 298.15 K (vibrations below 60 cm^-1 counted as 60): 408.9 J/(mol K)
Rotational constants (GHz): 3.140, 0.766, 0.729